## Reaction enthalpies from bond strengths (calculated, isolated molecules, 298.15 K, bond dissociation enthalpies in kcal/mol, ±0.5 kcal/mol)

CC(=O)c1cccc(C(=O)CBr)c1 + chlorine, ClCl → hydrogen chloride, Cl + CC(=O)c1cc(C(=O)CBr)ccc1Cl; broken H-C in CC(=O)c1cccc(C(=O)CBr)c1 112.2, Cl-Cl in chlorine, ClCl 57.8; formed H-Cl in hydrogen chloride, Cl 103.0, C-Cl in CC(=O)c1cc(C(=O)CBr)ccc1Cl 92.1; ΔH 170.0 - 195.1 = -25.1 kcal/mol

CCC(=O)C=C(O)C(N)=O + hydrogen fluoride, F → CCC(=O)F + C=C(O)C(N)=O; broken C-C in CCC(=O)C=C(O)C(N)=O 106.0, F-H in hydrogen fluoride, F 136.3; formed C-F in CCC(=O)F 121.9, C-H in C=C(O)C(N)=O 113.4; ΔH 242.3 - 235.3 = 7.0 kcal/mol

CC(=O)CC(C)(C)S + chlorine, ClCl → CC(C)(S)Cl + CC(=O)CCl; broken C-C in CC(=O)CC(C)(C)S 77.4, Cl-Cl in chlorine, ClCl 57.8; formed C-Cl in CC(C)(S)Cl 77.9, C-Cl in CC(=O)CCl 76.2; ΔH 135.2 - 154.1 = -18.9 kcal/mol